Calculated bond dissociation enthalpies (gas phase, 298.15 K, ±2 kJ/mol)

CN(C)c1ccon1:

bond	radicals formed	bond dissociation enthalpy (kJ/mol)
C-H	CN(C)c1[c]con1 + hydrogen atom ([H])	504
C-H	CN(C)c1c[c]on1 + hydrogen atom ([H])	493
C-N	C[N]C + [c]1ccon1	429
C-H	[CH2]N(C)c1ccon1 + hydrogen atom ([H])	385
C-N	methyl radical ([CH3]) + C[N]c1ccon1	314

COC(=O)c1cc(C(F)(F)F)no1:

bond	radicals formed	bond dissociation enthalpy (kJ/mol)
C-H	COC(=O)c1[c]c(C(F)(F)F)no1 + hydrogen atom ([H])	517
C-F	COC(=O)c1cc([C](F)F)no1 + fluorine atom ([F])	504
C-C	CO[C]=O + FC(F)(F)c1c[c]on1	463
C-C	COC(=O)c1c[c]no1 + F[C](F)F	460
C-O	methoxy radical (C[O]) + O=[C]c1cc(C(F)(F)F)no1	427
C-H	[CH2]OC(=O)c1cc(C(F)(F)F)no1 + hydrogen atom ([H])	418
C-O	methyl radical ([CH3]) + [O]C(=O)c1cc(C(F)(F)F)no1	383

COC(=O)c1cc(C(F)(F)F)on1:

bond	radicals formed	bond dissociation enthalpy (kJ/mol)
C-H	COC(=O)c1[c]c(C(F)(F)F)on1 + hydrogen atom ([H])	519
C-F	COC(=O)c1cc([C](F)F)on1 + fluorine atom ([F])	493
C-C	COC(=O)c1c[c]on1 + F[C](F)F	467
C-C	CO[C]=O + FC(F)(F)c1c[c]no1	453
C-O	methoxy radical (C[O]) + O=[C]c1cc(C(F)(F)F)on1	426
C-H	[CH2]OC(=O)c1cc(C(F)(F)F)on1 + hydrogen atom ([H])	418
C-O	methyl radical ([CH3]) + [O]C(=O)c1cc(C(F)(F)F)on1	381

COC(=O)c1cc(C(N)=O)no1:

bond	radicals formed	bond dissociation enthalpy (kJ/mol)
C-H	COC(=O)c1[c]c(C(N)=O)no1 + hydrogen atom ([H])	519
N-H	COC(=O)c1cc(C([NH])=O)no1 + hydrogen atom ([H])	487
C-C	CO[C]=O + NC(=O)c1c[c]on1	462
C-C	COC(=O)c1c[c]no1 + N[C]=O	445
C-N	COC(=O)c1cc([C]=O)no1 + amino radical ([NH2])	436
C-O	methoxy radical (C[O]) + NC(=O)c1cc([C]=O)on1	424
C-H	[CH2]OC(=O)c1cc(C(N)=O)no1 + hydrogen atom ([H])	418
C-O	methyl radical ([CH3]) + NC(=O)c1cc(C([O])=O)on1	379

COC(=O)c1cc(CO)no1:

bond	radicals formed	bond dissociation enthalpy (kJ/mol)
C-H	COC(=O)c1[c]c(CO)no1 + hydrogen atom ([H])	514
C-C	CO[C]=O + OCc1c[c]on1	460
O-H	COC(=O)c1cc(C[O])no1 + hydrogen atom ([H])	445
C-C	COC(=O)c1c[c]no1 + [CH2]O	440
C-O	methoxy radical (C[O]) + O=[C]c1cc(CO)no1	424
C-H	[CH2]OC(=O)c1cc(CO)no1 + hydrogen atom ([H])	417
C-O	methyl radical ([CH3]) + [O]C(=O)c1cc(CO)no1	378
C-O	[CH2]c1cc(C(=O)OC)on1 + hydroxyl radical ([OH])	351
C-H	COC(=O)c1cc([CH]O)no1 + hydrogen atom ([H])	349

COC(=O)c1cc(Cl)on1:

bond	radicals formed	bond dissociation enthalpy (kJ/mol)
C-H	COC(=O)c1[c]c(Cl)on1 + hydrogen atom ([H])	519
C-C	CO[C]=O + Clc1c[c]no1	450
C-O	methoxy radical (C[O]) + O=[C]c1cc(Cl)on1	424
C-H	[CH2]OC(=O)c1cc(Cl)on1 + hydrogen atom ([H])	417
C-Cl	COC(=O)c1c[c]on1 + chlorine atom ([Cl])	417
C-O	methyl radical ([CH3]) + [O]C(=O)c1cc(Cl)on1	379

COC(=O)c1cc(N)no1:

bond	radicals formed	bond dissociation enthalpy (kJ/mol)
C-H	COC(=O)c1[c]c(N)no1 + hydrogen atom ([H])	511
C-N	COC(=O)c1c[c]no1 + amino radical ([NH2])	464
C-C	CO[C]=O + Nc1c[c]on1	459
C-O	methoxy radical (C[O]) + Nc1cc([C]=O)on1	423
C-H	[CH2]OC(=O)c1cc(N)no1 + hydrogen atom ([H])	417
N-H	COC(=O)c1cc([NH])no1 + hydrogen atom ([H])	399
C-O	methyl radical ([CH3]) + Nc1cc(C([O])=O)on1	377

COC(=O)c1cc(NC(C)=O)no1:

bond	radicals formed	bond dissociation enthalpy (kJ/mol)
C-H	COC(=O)c1[c]c(NC(C)=O)no1 + hydrogen atom ([H])	514
C-N	COC(=O)c1c[c]no1 + CC([NH])=O	486
C-C	CO[C]=O + CC(=O)Nc1c[c]on1	459
N-H	COC(=O)c1cc([N]C(C)=O)no1 + hydrogen atom ([H])	432
C-O	methoxy radical (C[O]) + CC(=O)Nc1cc([C]=O)on1	422
C-H	[CH2]OC(=O)c1cc(NC(C)=O)no1 + hydrogen atom ([H])	417
C-H	[CH2]C(=O)Nc1cc(C(=O)OC)on1 + hydrogen atom ([H])	411
C-O	methyl radical ([CH3]) + CC(=O)Nc1cc(C([O])=O)on1	377
C-C	COC(=O)c1cc(N[C]=O)no1 + methyl radical ([CH3])	376
C-N	COC(=O)c1cc([NH])no1 + acetyl radical (C[C]=O)	365